**Conformers (calculated, gas phase, atoms numbered as in the SMILES, hydrogens last, from a machine-learned potential, ±0.004 eV)**

CO/C(=C/OC(F)(F)F)C1CC1

conformer: shape | ΔE (eV)
- 1: C1-O2-C3-C4 -2°; C3-C4-O5-C6 -131°; C4-O5-C6-F7 -59°; O2-C3-C10-C11 -48° | 0.000
- 2: C1-O2-C3-C4 -132°; C3-C4-O5-C6 135°; C4-O5-C6-F7 179°; O2-C3-C10-C11 122° | 0.088
- 3: C1-O2-C3-C4 -130°; C3-C4-O5-C6 177°; C4-O5-C6-F7 -60°; O2-C3-C10-C11 -88° | 0.127
- 4: C1-O2-C3-C4 114°; C3-C4-O5-C6 134°; C4-O5-C6-F7 59°; O2-C3-C10-C11 -151° | 0.144

CO/C(=C\OC(F)(F)F)C1CC1

- 1: C1-O2-C3-C4 -21°; C3-C4-O5-C6 133°; C4-O5-C6-F7 58°; O2-C3-C10-C11 151° | 0.000
- 2: C1-O2-C3-C4 -9°; C3-C4-O5-C6 -117°; C4-O5-C6-F7 -57°; O2-C3-C10-C11 150° | 0.001
- 3: C1-O2-C3-C4 -150°; C3-C4-O5-C6 153°; C4-O5-C6-F7 60°; O2-C3-C10-C11 -88° | 0.034
- 4: C1-O2-C3-C4 -154°; C3-C4-O5-C6 153°; C4-O5-C6-F7 60°; O2-C3-C10-C11 144° | 0.044
- 5: C1-O2-C3-C4 139°; C3-C4-O5-C6 -52°; C4-O5-C6-F7 -140°; O2-C3-C10-C11 161° | 0.140

F/C=C/CC1CC1

- 1: C2-C3-C4-C5 118°; C3-C4-C5-C6 154° | 0.000
- 2: C2-C3-C4-C5 117°; C3-C4-C5-C6 -83° | 0.013
- 3: C2-C3-C4-C5 5°; C3-C4-C5-C6 -83° | 0.013
- 4: C2-C3-C4-C5 115°; C3-C4-C5-C6 34° | 0.039
- 5: C2-C3-C4-C5 -1°; C3-C4-C5-C6 38° | 0.228